## Calculated enthalpies of isomers (gas phase, 298.15 K, ±0.2 kcal/mol)

### C20H38N2

isomer	relative enthalpy (kcal/mol)
CC(C)[C@@H]1CC[C@@H]2[C@H](CC[C@]2(C)CNC2CCCCC2)CN1	0.0
CC(C)[C@@H]1CC[C@H]2[C@H](CC[C@@]2(C)CNC2CCCCC2)CN1	1.2
CC(C)[C@@H]1CC[C@H]2[C@@H](CC[C@]2(C)CNC2CCCCC2)CN1	4.4

### C6H11NO

isomer	relative enthalpy (kcal/mol)
C/C(C=O)=C/N(C)C	4.0
C/C(C=O)=C\N(C)C	0.0

### C8H13NO

isomer	relative enthalpy (kcal/mol)
C=CCC/C(=N\C)C(C)=O	0.0
C=CCC/C(=N/C)C(C)=O	4.3

### C12H10N2O2

isomer	relative enthalpy (kcal/mol)
CC#C[C@@H]1C(=O)NC(=O)[C@H]1c1ccncc1	0.0
CC#C[C@@H]1C(=O)NC(=O)[C@@H]1c1ccncc1	0.9

### C7H9NO2

isomer	relative enthalpy (kcal/mol)
C=C/C=C\C=N\OC(C)=O	1.7
C=C/C=C/C=N\OC(C)=O	0.5
C=C/C=C/C=N/OC(C)=O	0.0
C=C/C=C\C=N/OC(C)=O	2.5

### C3H6BrNO2

isomer	relative enthalpy (kcal/mol)
COC(=O)[C@@H](N)Br	5.7
C[C@@H](CBr)[N+](=O)[O-]	67.7
O=C(CO)NCBr	5.2
CC[C@@H](Br)[N+](=O)[O-]	71.6
O=C(O)CNCBr	0.0

### C13H15NO

isomer	relative enthalpy (kcal/mol)
O=C(/C=C/C1CCC1)Cc1ccncc1	0.0
O=C(/C=C\C1CCC1)Cc1ccncc1	2.2

### C10H13NO2

isomer	relative enthalpy (kcal/mol)
CO/C(CO)=N\Cc1ccccc1	0.7
CO/C(CO)=N/Cc1ccccc1	0.0